Reaction enthalpies from bond strengths (calculated, gas phase, 298.15 K, bond dissociation enthalpies in kJ/mol, machine-learned potential, ±2 kJ/mol)

CSc1cnc(F)cn1 + chlorine (ClCl) -> hydrogen chloride (Cl) + CSc1ncc(F)nc1Cl
Broken: H-C in CSc1cnc(F)cn1 454.2, Cl-Cl in chlorine (ClCl) 242.0
Formed: H-Cl in hydrogen chloride (Cl) 431.1, C-Cl in CSc1ncc(F)nc1Cl 389.1
ΔH = 696.2 - 820.2 = -124.0 kJ/mol

CSc1cnc(S(C)(=O)=O)cn1 + ammonia (N) -> methylamine (CN) + CS(=O)(=O)c1cnc(S)cn1
Broken: C-S in CSc1cnc(S(C)(=O)=O)cn1 318.4, N-H in ammonia (N) 448.6
Formed: C-N in methylamine (CN) 352.4, S-H in CS(=O)(=O)c1cnc(S)cn1 365.9
ΔH = 767.0 - 718.3 = 48.7 kJ/mol